Calculated bonds broken and formed (isolated molecules, 298.15 K, bond dissociation enthalpies in kJ/mol, machine-learned potential, ±2 kJ/mol)

N#CCC=CC1CC1O + Br (hydrogen bromide) -> OC1CC1C=CBr + CC#N (acetonitrile): ΔH 21.8 kJ/mol
  broken: C-C in N#CCC=CC1CC1O 399.1, Br-H in Br (hydrogen bromide) 364.7
  formed: C-Br in OC1CC1C=CBr 338.9, C-H in CC#N (acetonitrile) 403.1

C=CCNC=CC1CCC1 + CCl (chloromethane) -> C (methane) + C=CCNC=CC1(Cl)CCC1: ΔH -37.7 kJ/mol
  broken: H-C in C=CCNC=CC1CCC1 352.0, C-Cl in CCl (chloromethane) 349.7
  formed: H-C in C (methane) 438.0, C-Cl in C=CCNC=CC1(Cl)CCC1 301.4

OCc1cnc(CO)cn1 + O (water) -> OCc1cnc(O)cn1 + CO (methanol): ΔH 25.2 kJ/mol
  broken: C-C in OCc1cnc(CO)cn1 409.5, O-H in O (water) 496.4
  formed: C-O in OCc1cnc(O)cn1 479.1, C-H in CO (methanol) 401.6

CCc1oncc1C(C)O + C (methane) -> CCc1oncc1C + CCO (ethanol): ΔH 23.5 kJ/mol
  broken: C-C in CCc1oncc1C(C)O 448.2, C-H in C (methane) 438.0
  formed: C-C in CCc1oncc1C 466.5, C-H in CCO (ethanol) 396.2